Calculated forces (hartree/bohr, ±0.00018) and positions (bohr), distorted molecules. Atoms in the order of the SMILES, hydrogens last

## CC(=O)NC[C@H](C)OC(=O)CB(O)O

Energy above the relaxed shape: 0.2118 hartree

atom,Fx (hartree/bohr),Fy (hartree/bohr),Fz (hartree/bohr),x (bohr),y (bohr),z (bohr)
C1,0.0186,-0.1878,-0.0448,2.687,0.758,-6.767
C2,-0.0596,0.1928,0.1359,1.859,2.127,-4.828
O3,0.0306,-0.0753,-0.0052,0.519,4.186,-5.075
N4,-0.2074,0.3301,-0.0443,2.925,1.803,-2.407
C5,-0.0446,-0.1022,-0.0325,2.197,3.652,-0.278
C6,-0.0236,-0.0879,-0.0126,-0.325,2.914,0.889
C7,0.0815,-0.0751,0.0515,-1.557,4.559,2.930
O8,-0.0314,0.0279,-0.0017,0.251,0.103,1.953
C9,0.0062,0.1353,-0.0579,-1.828,-1.500,2.357
O10,0.0159,-0.0134,0.0101,-3.960,-0.845,1.730
C11,0.0500,-0.1083,0.0539,-0.986,-3.676,3.424
B12,-0.0883,0.0746,-0.0093,-2.185,-6.125,2.219
O13,0.0017,0.0377,-0.0158,-4.608,-5.936,1.272
O14,0.0212,-0.0743,-0.0028,-1.400,-8.385,2.403
H15,0.0372,0.0358,-0.0356,3.855,1.525,-8.066
H16,-0.0254,0.0481,-0.0232,3.830,-1.134,-5.932
H17,0.0059,0.0115,0.0073,1.144,-0.180,-7.846
H18,0.1820,-0.3040,0.0441,3.678,0.483,-2.364
H19,-0.0015,0.0723,-0.0470,1.698,5.363,-0.878
H20,0.0545,-0.0004,0.0493,3.621,3.758,0.957
H21,0.0178,0.0154,0.0300,-1.654,2.423,-0.776
H22,-0.0369,0.0728,-0.0304,-1.675,6.226,2.069
H23,0.0022,0.0192,-0.0191,-3.023,3.536,4.029
H24,-0.0280,-0.0140,-0.0160,0.087,5.032,4.333
H25,-0.0055,-0.0006,-0.0050,-1.576,-3.747,5.421
H26,-0.0173,0.0197,-0.0076,1.105,-4.022,3.588
H27,0.0102,-0.0380,0.0135,-5.101,-4.112,0.934
H28,0.0342,-0.0119,0.0153,0.183,-8.389,3.150

## CC(=O)C/C=N/OC(=O)C[N+](=O)[O-]

Energy above the relaxed shape: 0.1528 hartree

atom,Fx (hartree/bohr),Fy (hartree/bohr),Fz (hartree/bohr),x (bohr),y (bohr),z (bohr)
C1,0.0748,0.1344,0.0086,-1.737,-3.726,6.280
C2,-0.0681,-0.0929,-0.0074,-2.712,-2.184,4.019
O3,0.0580,0.0471,0.0216,-4.704,-3.082,3.000
C4,0.0444,0.0634,0.0287,-1.060,-0.248,2.937
C5,-0.1306,0.0405,-0.0572,-1.715,0.747,0.503
N6,0.0606,-0.0268,0.0012,-0.425,0.863,-1.482
O7,0.0115,0.0092,-0.0115,-1.577,1.606,-3.702
C8,-0.2344,0.0666,-0.0480,0.169,1.805,-5.797
O9,0.0536,-0.0243,0.0544,-0.958,2.517,-7.744
C10,0.1791,-0.0363,0.0090,2.522,1.067,-5.474
N11,0.0566,0.1403,0.1174,3.883,2.399,-3.516
O12,-0.0257,-0.0576,-0.0518,3.277,4.721,-2.885
O13,-0.0307,-0.0505,-0.0509,5.788,1.741,-2.247
H14,-0.0489,-0.0451,0.0261,-2.945,-4.936,7.070
H15,-0.0301,-0.0440,-0.0354,-0.925,-2.104,7.858
H16,0.0091,-0.0161,-0.0094,0.089,-4.458,5.836
H17,-0.0074,0.0035,0.0240,0.876,-0.989,2.538
H18,0.0070,-0.0573,-0.0338,-1.050,1.672,4.376
H19,0.0486,-0.0172,0.0191,-3.890,1.433,0.104
H20,-0.0155,-0.0018,-0.0033,3.814,1.339,-7.083
H21,-0.0117,-0.0349,-0.0016,2.867,-0.764,-4.779

## C/C(=C\P(C)C)C(C)C

Energy above the relaxed shape: 0.0645 hartree

atom,Fx (hartree/bohr),Fy (hartree/bohr),Fz (hartree/bohr),x (bohr),y (bohr),z (bohr)
C1,-0.0853,0.0996,-0.0525,0.335,1.544,3.301
C2,-0.0317,-0.0492,-0.0539,-0.028,-0.131,1.203
C3,0.0132,0.0730,0.0768,0.238,0.359,-1.322
P4,0.0221,-0.0434,-0.0257,1.193,3.598,-2.303
C5,-0.0301,0.0696,-0.0172,3.713,2.227,-4.608
C6,0.0459,-0.0088,-0.0874,-1.338,4.133,-4.616
C7,0.0460,-0.0127,0.0113,-1.092,-2.750,1.828
C8,-0.0456,0.0192,0.0009,1.168,-4.307,3.163
C9,0.0017,0.0300,0.0357,-3.449,-2.825,3.395
H10,0.0241,-0.0109,-0.0164,-1.574,2.043,4.249
H11,0.0698,-0.0412,0.0816,1.355,0.929,4.682
H12,0.0010,-0.0170,0.0098,0.994,3.434,2.612
H13,-0.0130,-0.0388,-0.0372,-0.253,-0.901,-2.683
H14,0.0214,-0.0143,0.0161,5.356,1.682,-3.658
H15,-0.0028,-0.0207,0.0107,4.250,3.941,-5.796
H16,-0.0032,-0.0095,0.0017,2.947,0.862,-5.909
H17,-0.0279,0.0165,0.0075,-3.036,4.397,-3.642
H18,0.0042,0.0191,0.0313,-1.613,2.466,-6.034
H19,-0.0235,-0.0248,0.0495,-0.670,5.674,-6.199
H20,0.0022,0.0001,-0.0095,-1.503,-3.757,0.100
H21,-0.0012,-0.0184,-0.0012,0.438,-6.156,3.508
H22,0.0117,0.0016,-0.0019,2.774,-4.381,1.940
H23,0.0074,0.0051,-0.0070,1.518,-3.564,5.062
H24,-0.0012,-0.0082,-0.0073,-4.947,-1.600,2.674
H25,-0.0051,-0.0047,-0.0030,-4.077,-4.735,3.735
H26,-0.0003,-0.0111,-0.0128,-3.085,-1.959,5.302

## CC(C)[C@H]1CC[C@@H](CCO)C1

Energy above the relaxed shape: 0.0202 hartree

atom,Fx (hartree/bohr),Fy (hartree/bohr),Fz (hartree/bohr),x (bohr),y (bohr),z (bohr)
C1,-0.0386,-0.0139,0.0868,-4.881,3.887,-2.551
C2,-0.0227,0.0049,0.0120,-4.060,1.177,-1.902
C3,0.0047,-0.0061,0.0002,-4.697,-0.514,-4.132
C4,0.0086,-0.0015,-0.0146,-1.324,1.050,-1.158
C5,0.0277,0.0313,-0.0396,-0.621,2.576,1.212
C6,-0.0207,-0.0467,0.0212,1.688,1.319,2.377
C7,0.0013,0.0100,0.0217,2.201,-1.077,0.668
C8,-0.0333,-0.0025,0.0290,3.327,-3.325,2.089
C9,0.0172,0.0115,0.0174,5.774,-2.840,3.393
O10,0.0195,0.0007,-0.0091,7.566,-2.129,1.550
C11,0.0123,-0.0041,0.0083,-0.363,-1.578,-0.567
H12,0.0023,-0.0003,-0.0060,-6.903,3.937,-2.954
H13,0.0007,-0.0160,-0.0188,-4.657,5.201,-0.867
H14,0.0369,0.0266,-0.0578,-3.846,4.589,-3.971
H15,0.0046,0.0052,-0.0133,-5.157,0.515,-0.209
H16,-0.0049,0.0010,0.0010,-6.669,-0.367,-4.658
H17,0.0001,-0.0001,-0.0015,-4.302,-2.490,-3.710
H18,0.0023,0.0002,0.0001,-3.602,0.020,-5.796
H19,-0.0011,0.0003,0.0103,-0.237,1.724,-2.830
H20,-0.0063,-0.0149,0.0089,-0.151,4.552,0.596
H21,-0.0234,0.0001,0.0202,-2.163,2.696,2.445
H22,0.0107,0.0069,0.0006,3.286,2.529,2.599
H23,0.0105,0.0129,-0.0215,1.132,0.540,4.318
H24,0.0060,0.0026,-0.0118,3.549,-0.522,-0.742
H25,0.0170,0.0054,-0.0245,1.935,-3.912,3.663
H26,-0.0014,-0.0108,-0.0074,3.576,-4.891,0.826
H27,-0.0052,-0.0050,0.0039,5.600,-1.227,4.687
H28,-0.0093,0.0063,-0.0082,6.488,-4.477,4.508
H29,-0.0118,-0.0028,-0.0037,9.179,-1.779,2.348
H30,-0.0017,0.0001,0.0019,-1.611,-2.521,0.783
H31,-0.0019,-0.0012,-0.0058,-0.153,-2.819,-2.178

## CF (fluoromethane)

Energy above the relaxed shape: 0.0163 hartree

atom,Fx (hartree/bohr),Fy (hartree/bohr),Fz (hartree/bohr),x (bohr),y (bohr),z (bohr)
C1,-0.0592,-0.0335,-0.0699,0.077,-0.114,0.176
F2,0.0110,0.0625,-0.0029,0.763,2.154,-0.594
H3,0.0235,-0.0347,0.0034,1.604,-1.235,-0.345
H4,0.0319,0.0049,0.0381,-1.626,-0.684,-1.211
H5,-0.0072,0.0009,0.0313,-0.458,-0.209,2.068

## CC(=O)CC(=O)c1ccc(F)cc1

Energy above the relaxed shape: 0.0098 hartree

atom,Fx (hartree/bohr),Fy (hartree/bohr),Fz (hartree/bohr),x (bohr),y (bohr),z (bohr)
C1,0.0081,0.0164,-0.0247,-0.976,-5.670,3.066
C2,0.0052,-0.0171,-0.0200,0.012,-3.040,3.471
O3,-0.0158,0.0255,0.0273,-0.960,-1.617,4.909
C4,0.0105,-0.0503,-0.0007,2.258,-2.174,1.891
C5,0.0098,0.0182,0.0045,1.415,-1.645,-0.773
O6,-0.0026,-0.0088,-0.0040,1.535,-3.248,-2.394
C7,-0.0062,-0.0078,-0.0243,0.549,0.960,-1.349
C8,-0.0014,0.0090,0.0141,0.162,1.516,-3.927
C9,-0.0074,0.0189,-0.0199,-0.768,3.882,-4.547
C10,0.0013,-0.0010,0.0069,-1.370,5.614,-2.646
F11,0.0057,-0.0166,0.0018,-2.271,7.935,-3.274
C12,-0.0079,0.0296,-0.0295,-1.048,5.038,-0.078
C13,0.0087,-0.0254,0.0386,-0.047,2.738,0.484
H14,-0.0179,-0.0010,0.0124,-2.793,-5.892,3.854
H15,0.0141,-0.0176,0.0099,0.333,-6.956,3.847
H16,0.0016,-0.0016,-0.0020,-1.070,-6.045,1.046
H17,0.0065,0.0174,0.0038,3.141,-0.664,2.864
H18,-0.0130,0.0181,0.0007,3.614,-3.819,1.755
H19,0.0001,0.0004,0.0024,0.592,0.133,-5.368
H20,0.0022,-0.0068,0.0169,-1.052,4.484,-6.537
H21,0.0003,-0.0046,0.0029,-1.515,6.489,1.282
H22,-0.0020,0.0051,-0.0172,0.201,2.217,2.503